Enthalpies of isomers, computed (gas phase, 298.15 K)

**C6H11NO3 (±0.8 kJ/mol)**

| isomer | ΔH relative to the lowest isomer listed (kJ/mol) |
| --- | --- |
| CO/C(O)=C/C(=O)CCN | 0.0 |
| CO/C(O)=C\C(=O)CCN | 66.8 |

**C12H14S (±2 kJ/mol)**

| isomer | ΔH relative to the lowest isomer listed (kJ/mol) |
| --- | --- |
| C=CCCC(=S)c1ccc(C)cc1 | 0.0 |
| C=C[C@H](C)S/C=C/c1ccccc1 | 15.3 |
| C=C(/C=C/Cc1ccccc1)SC | 15.6 |
| S=C(CCc1ccccc1)C1CC1 | 23.8 |
| S/C=C/c1cccc(C2CCC2)c1 | 30.6 |
| C=CCS/C=C/Cc1ccccc1 | 32.3 |
| C=CS[C@H](C=C)Cc1ccccc1 | 35.3 |
| CS/C=C\c1cccc(C2CC2)c1 | 41.8 |
| CSC1=C[C@H](Cc2ccccc2)C1 | 43.2 |
| C#Cc1cccc(C)c1SC(C)C | 56.8 |
| C#Cc1cc(SC)cc(C(C)C)c1 | 60.8 |
| C=CC[C@H]1C[C@H]1/C=C/c1cccs1 | 113.8 |